## Bond strengths, calculated (isolated molecules, 298.15 K, ±1.9 kJ/mol)

### C=C(C)CCC(=O)O

bond,radicals formed,bond dissociation enthalpy (kJ/mol)
C-C,C=[C]CCC(=O)O + [CH3],417
C-C,C=[C]C + [CH2]CC(=O)O,412
C-C,[CH2]C(=C)C + [CH2]C(=O)O,305
C-C,[CH2]CC(=C)C + O=[C]O,390
C-O,C=C(C)CC[C]=O + [OH],458
C-H,[CH]=C(C)CCC(=O)O + [H],467
C-H,[CH2]C(=C)CCC(=O)O + [H],371
C-H,C=C(C)[CH]CC(=O)O + [H],364
C-H,C=C(C)C[CH]C(=O)O + [H],396
O-H,C=C(C)CCC([O])=O + [H],459

### C=C(C)CCC=O

bond,radicals formed,bond dissociation enthalpy (kJ/mol)
C-C,C=[C]CCC=O + [CH3],416
C-C,C=[C]C + [CH2]CC=O,411
C-C,[CH2]C(=C)C + [CH2]C=O,292
C-C,[CH2]CC(=C)C + [CH]=O,351
C-H,[CH]=C(C)CCC=O + [H],466
C-H,[CH2]C(=C)CCC=O + [H],371
C-H,C=C(C)[CH]CC=O + [H],365
C-H,C=C(C)C[CH]C=O + [H],379
C-H,C=C(C)CC[C]=O + [H],374